Distorted molecules: computed positions (Å) and forces (eV/Å, ±0.009); atoms in the order of the SMILES, hydrogens last

CC(C)[C@H]1CC[C@H]1c1ccccc1:

Energy above the relaxed shape: 3.00 eV

31
positions, forces
C -1.06 1.45 -2.56 5.82 -6.94 -3.74
C -0.39 1.06 -1.30 -0.20 3.69 3.36
C 0.40 2.35 -0.73 -0.12 -0.05 -3.77
C -1.42 0.67 -0.16 3.21 -6.32 -3.25
C -2.23 -0.75 -0.56 0.34 2.77 -0.14
C -2.14 -1.08 0.91 2.38 -1.26 -1.02
C -1.02 -0.14 1.17 2.56 3.19 -1.34
C 0.47 -0.59 1.14 -3.57 -2.81 -2.04
C 0.80 -1.82 0.45 -1.46 0.10 -0.71
C 2.09 -2.28 0.46 0.91 -1.18 -0.12
C 3.10 -1.65 1.23 -3.60 2.60 0.62
C 2.77 -0.49 1.96 -1.94 0.19 -1.01
C 1.38 0.06 1.83 4.57 0.88 3.00
H -1.72 2.11 -2.50 -5.92 5.96 1.04
H -0.31 1.84 -3.39 -1.20 -0.97 1.64
H -1.57 0.51 -3.00 0.72 1.40 0.34
H 0.38 0.37 -1.41 0.86 -1.69 -0.33
H -0.26 3.18 -0.58 -0.96 0.58 0.01
H 0.82 2.17 0.20 1.32 -0.51 1.36
H 1.14 2.77 -1.55 -0.97 -1.10 1.79
H -2.09 1.39 -0.06 -2.92 3.34 0.96
H -1.56 -1.35 -1.18 -0.23 -0.07 -0.23
H -3.21 -0.53 -1.01 0.38 -0.67 0.12
H -2.95 -0.78 1.41 -3.10 0.89 1.86
H -1.88 -2.08 1.16 -0.14 -1.24 0.29
H -1.04 0.62 1.93 -0.54 -0.48 0.94
H -0.01 -2.39 -0.15 1.55 1.10 1.23
H 2.39 -3.23 -0.05 -0.49 0.92 0.28
H 4.05 -1.97 1.24 2.95 -1.34 0.06
H 3.51 -0.02 2.62 -0.44 -0.08 -0.41
H 1.13 0.95 2.46 0.21 -0.88 -0.79

CO/C(CCCl)=N\CC(C)(C)C:

Energy above the relaxed shape: 5.20 eV

30
positions, forces
C 1.83 -2.76 -1.59 4.40 -0.11 -4.24
O 1.47 -1.62 -0.91 2.84 -1.08 0.42
C 0.24 -1.20 -0.97 -1.04 -8.17 -6.74
C -0.79 -1.96 -1.93 -0.51 10.60 1.27
C -2.23 -1.26 -1.76 3.18 -4.36 -3.86
Cl -3.35 -2.26 -2.87 0.51 0.97 0.59
N -0.14 -0.27 -0.41 -3.47 9.83 6.32
C 0.73 0.43 0.52 1.70 0.16 1.74
C 0.06 1.62 1.35 1.91 -2.30 0.48
C -0.96 1.00 2.27 -4.89 7.38 -10.07
C -0.41 2.71 0.39 -0.39 -0.54 1.01
C 1.16 2.16 2.30 -1.85 0.72 -2.63
H 1.71 -2.67 -2.83 0.14 0.04 3.03
H 3.09 -2.91 -1.50 -3.81 0.33 0.13
H 1.31 -3.66 -1.35 -0.35 -0.64 0.74
H -0.32 -1.89 -2.83 0.17 0.27 -2.76
H -0.79 -2.82 -1.64 -0.43 -10.11 2.97
H -2.63 -1.34 -0.85 -1.19 -0.26 3.34
H -2.07 -0.32 -2.08 -0.44 2.97 -1.13
H 1.71 0.76 0.09 -1.02 0.30 -0.52
H 1.21 -0.33 1.23 -1.16 0.70 -0.36
H -1.42 1.69 2.87 -1.11 2.48 1.35
H -0.75 0.38 2.86 4.26 -9.35 7.66
H -1.81 0.62 1.67 0.36 -0.09 0.21
H 0.50 3.10 -0.14 -1.02 -0.17 0.22
H -0.86 3.48 1.06 0.18 -0.27 -1.13
H -1.16 2.22 -0.28 0.61 0.92 0.28
H 1.46 1.50 3.02 0.93 -1.83 1.51
H 0.82 3.04 2.76 -0.57 1.13 0.70
H 1.89 2.46 1.61 2.06 0.49 -0.56